## Enthalpies of isomers (computed, gas phase, 298.15 K)

### C8H15NO (±0.02 eV)

{"isomer": "CCO[C@]12CCN[C@H]1CC2", "delta_h_relative_to_the_lowest_isomer_listed_ev": 0.000}
{"isomer": "C=CCC[C@](N)(O)C1CC1", "delta_h_relative_to_the_lowest_isomer_listed_ev": 0.041}
{"isomer": "C=CCO[C@H](C=C)N(C)C", "delta_h_relative_to_the_lowest_isomer_listed_ev": 0.915}
{"isomer": "CON1CC[C@H](C2CC2)C1", "delta_h_relative_to_the_lowest_isomer_listed_ev": 1.653}

### C6H13NO (±0.008 eV)

{"isomer": "CC[C@H]1C[C@@H](N)CO1", "delta_h_relative_to_the_lowest_isomer_listed_ev": 0.000}
{"isomer": "CC[C@H]1C[C@H](N)CO1", "delta_h_relative_to_the_lowest_isomer_listed_ev": 0.011}

### C10H9NO3 (±0.03 eV)

{"isomer": "O=C1NC(=O)[C@H](c2ccccc2)[C@H]1O", "delta_h_relative_to_the_lowest_isomer_listed_ev": 0.000}
{"isomer": "O=C1C[C@H](Oc2ccccc2)C(=O)N1", "delta_h_relative_to_the_lowest_isomer_listed_ev": 0.356}
{"isomer": "CC(=O)C(=O)CC(=O)c1ccncc1", "delta_h_relative_to_the_lowest_isomer_listed_ev": 1.355}
{"isomer": "O=CC(=O)CCC(=O)c1ccncc1", "delta_h_relative_to_the_lowest_isomer_listed_ev": 1.600}
{"isomer": "O=C[C@H]1NC(=O)[C@@H]1Oc1ccccc1", "delta_h_relative_to_the_lowest_isomer_listed_ev": 2.021}